# Vibrations of CS(=O)(=O)[C@H]1CNC[C@@H]2CCCCS[C@H]21, C10H19NO2S2 (computed, gas phase, harmonic)

Vibrational wavenumbers, cm⁻¹: 51, 76, 98, 134, 153, 214, 220, 240, 247, 259, 277, 286, 298, 321, 343, 355, 413, 437, 449, 496, 513, 528, 559, 624, 689, 697, 748, 757, 805, 820, 850, 904, 920, 948, 958, 972, 982, 987, 995, 1023, 1054, 1081, 1100, 1112, 1136, 1140, 1160, 1175, 1187, 1214, 1221, 1239, 1250, 1271, 1283, 1295, 1312, 1325, 1330, 1337, 1351, 1359, 1368, 1385, 1388, 1398, 1400, 1427, 1458, 1467, 1478, 1483, 1488, 1494, 1500, 1501, 1511, 2923, 2939, 2988, 3014, 3023, 3039, 3046, 3050, 3056, 3058, 3073, 3074, 3085, 3087, 3104, 3128, 3163, 3182, 3546
Zero-point energy: 771 kJ/mol
Entropy at 298.15 K (vibrations below 60 cm^-1 counted as 60): 497.3 J/(mol K)
Rotational constants (GHz): 0.794, 0.400, 0.318